## Isomers (computed, gas phase, 298.15 K)

### C10H16O (±0.9 kJ/mol)

isomer: ΔH relative to the lowest isomer listed (kJ/mol)
C=C(C)[C@H]1CC[C@@H](CC)C1=O: 0.6
C=C(C)[C@H]1CC[C@H](CC)C1=O: 0.0

### C13H20O2 (±3 kJ/mol)

COc1ccc([C@H](O)CC(C)(C)C)cc1: 53.1
CO[C@](O)(Cc1ccccc1)C(C)(C)C: 30.2
CC(C)C[C@H](O)[C@H](O)Cc1ccccc1: 12.8
CCc1cc(C(C)C)cc([C@H](O)CO)c1: 10.9
Cc1ccc(C[C@H](O)[C@@H](O)C(C)C)cc1: 0.0

### C10H12O2 (±0.9 kJ/mol)

O[C@H]1CC[C@H]1Oc1ccccc1: 3.7
O[C@H]1CC[C@@H]1Oc1ccccc1: 0.0

### C8H12BFNO3P (±1 kJ/mol)

COB(O/C=C/F)c1conc1P(C)C: 4.7
COB(O/C=C\F)c1conc1P(C)C: 0.0

### C10H7ClN4O4S2 (±4 kJ/mol)

CS(=O)(=O)C#CN(C(=O)Nc1nnco1)c1sccc1Cl: 65.3
NC(=O)/C(=N/O)c1cccc(S(=O)(=O)c2nnsc2Cl)c1: 0.0

### C8H9NO (±0.8 kJ/mol)

N#C[C@@H]1C=C[C@H](CO)C=C1: 0.5
N#C[C@@H]1C=C[C@@H](CO)C=C1: 0.0

### C13H11NO3 (±3 kJ/mol)

O=[N+]([O-])Oc1ccc(Cc2ccccc2)cc1: 515.3
C=CCc1ccc(-c2ccc([N+](=O)[O-])cc2)o1: 489.9
CC(=O)Oc1ccc2cccc(C(N)=O)c2c1: 34.8
COC(=O)c1ccc2cccc(C(N)=O)c2c1: 34.4
COC(=O)c1cccc2ccc(C(N)=O)cc12: 33.3
CC(=O)Nc1cccc2ccc(C(=O)O)cc12: 0.0

### C20H26N2OS (±1.4 kJ/mol)

C(=N/c1ccc2scnc2c1)/[C@H]1CC[C@@H](CCCC2CCC2)OC1: 16.4
C(=N\c1ccc2scnc2c1)/[C@H]1CC[C@H](CCCC2CCC2)OC1: 0.0